**Enthalpies of isomers, computed (isolated molecules, 298.15 K)**

C12H17NO4 (±0.03 eV)

isomer: relative enthalpy (eV)
- CC(C)(C)CC(O)(O)c1ccc([N+](=O)[O-])cc1: 0.000
- CO[C@@](O)(CC(C)C)c1ccc([N+](=O)[O-])cc1: 0.468

C8H10OS (±0.02 eV)

- COc1cccc(SC)c1: 0.000
- c1csc([C@@H]2CCCO2)c1: 0.092
- CC(=O)[C@H]1C=C[C@@H](S)C=C1: 0.395
- CCC(=S)Cc1ccco1: 0.613
- CSC/C=C/c1ccco1: 0.647
- S[C@@H]1CC[C@H]1c1ccco1: 0.829
- Sc1ccc(C2CCC2)o1: 0.895
- C[S@@](=O)C1C=CC=CC=C1: 1.538
- CC#C[C@@H](C=O)/C=C/SC: 2.132
- C#CC(=C)CO/C=C/SC: 2.923
- C#C[C@@H]1C[C@H]1/C=C/[S@@](C)=O: 3.397
- CC#CC=C=CC[S@@](C)=O: 3.448

C14H19NS (±0.011 eV)

- c1ccc(S[C@@H]2CC[C@@H]3NCCC[C@H]32)cc1: 0.000
- c1ccc(S[C@@H]2CC[C@H]3NCCC[C@H]32)cc1: 0.042
- c1ccc(S[C@@H]2CC[C@H]3NCCC[C@@H]32)cc1: 0.049
- c1ccc(S[C@@H]2CC[C@@H]3NCCC[C@@H]32)cc1: 0.071

C11H6FNS (±0.03 eV)

- N#Cc1ccc(-c2ccc(F)cc2)s1: 0.000
- N#Cc1ccc(-c2ccc(F)s2)cc1: 0.266